# Conformers, computed (gas phase, atoms numbered as in the SMILES, hydrogens last, machine-learned potential, ±0.4 kJ/mol)

## C#Cc1cc(NC(C)=O)[nH]n1

conformer,shape,ΔE (kJ/mol)
1,C4-C5-N6-C7 180°; C5-N6-C7-C8 179°; hydrogen bond N10-H···O9 2.06 Å,0.00
2,C4-C5-N6-C7 -1°; C5-N6-C7-C8 -178°,22.60
3,C4-C5-N6-C7 0°; C5-N6-C7-C8 0°,28.67
4,C4-C5-N6-C7 179°; C5-N6-C7-C8 0°,31.97

## O=C[C@@H](CCCl)c1ccccc1

conformer,shape,ΔE (kJ/mol)
1,O1-C2-C3-C4 -5°; C2-C3-C4-C5 179°; C3-C4-C5-Cl6 62°; C2-C3-C7-C8 -55°,0.00
2,O1-C2-C3-C4 -9°; C2-C3-C4-C5 -67°; C3-C4-C5-Cl6 -64°; C2-C3-C7-C8 -56°,2.19
3,O1-C2-C3-C4 -8°; C2-C3-C4-C5 -70°; C3-C4-C5-Cl6 -178°; C2-C3-C7-C8 121°,7.98
4,O1-C2-C3-C4 99°; C2-C3-C4-C5 178°; C3-C4-C5-Cl6 62°; C2-C3-C7-C8 117°,8.88

## CC(C)COC[N+](=O)[O-]

conformer,shape,ΔE (kJ/mol)
1,C1-C2-C4-O5 174°; C2-C4-O5-C6 176°; C4-O5-C6-N7 -80°; O5-C6-N7-O8 0°,0.00
2,C1-C2-C4-O5 -62°; C2-C4-O5-C6 -179°; C4-O5-C6-N7 79°; O5-C6-N7-O8 -178°,1.38
3,C1-C2-C4-O5 -177°; C2-C4-O5-C6 85°; C4-O5-C6-N7 81°; O5-C6-N7-O8 177°,4.56
4,C1-C2-C4-O5 61°; C2-C4-O5-C6 84°; C4-O5-C6-N7 -90°; O5-C6-N7-O8 165°,7.20

## FC(F)(F)O[C@@H]1CCO[C@H](S)C1

conformer,shape,ΔE (kJ/mol)
1,F1-C2-O5-C6 63°; C2-O5-C6-C7 -137°; O9-C10-S11-H19 -72°; O5 on C6 equatorial; S11 on C10 equatorial,0.00
2,F1-C2-O5-C6 -177°; C2-O5-C6-C7 -140°; O9-C10-S11-H19 72°; O5 on C6 axial; S11 on C10 axial,0.47
3,F1-C2-O5-C6 57°; C2-O5-C6-C7 -103°; O9-C10-S11-H19 70°; O5 on C6 axial; S11 on C10 axial,1.07
4,F1-C2-O5-C6 -63°; C2-O5-C6-C7 -103°; O9-C10-S11-H19 -92°; O5 on C6 axial; S11 on C10 axial,1.81